## Proton affinities, calculated (isolated molecules, 298.15 K, machine-learned potential, ±0.5 kcal/mol)

### CC(=O)CC=CCF

| ion formed | atom | proton affinity (kcal/mol) |
| --- | --- | --- |
| CC(=[OH+])CC=CCF | O | 204.2 |

### CC(=O)CON=O

| ion formed | atom | proton affinity (kcal/mol) |
| --- | --- | --- |
| CC(=[OH+])CON=O | O | 197.0 |

### N#Cc1ccc(O)cc1

| ion formed | atom | proton affinity (kcal/mol) |
| --- | --- | --- |
| [NH+]#Cc1ccc(O)cc1 | N | 197.8 |
| N#Cc1ccc([OH2+])cc1 | O | 166.4 |

### C#CCC(C)(O)OC

| ion formed | atom | proton affinity (kcal/mol) |
| --- | --- | --- |
| C#CCC(C)(O)[OH+]C | O | 200.9 |

### CC(=O)OC1OC1Br

| ion formed | atom | proton affinity (kcal/mol) |
| --- | --- | --- |
| CC(=[OH+])OC1OC1Br | O | 188.8 |

### Fc1nnnn1CCl

| ion formed | atom | proton affinity (kcal/mol) |
| --- | --- | --- |
| Fc1n[nH+]nn1CCl | N | 196.4 |
| Fc1[nH+]nnn1CCl | N | 194.9 |
| Fc1nn[nH+]n1CCl | N | 182.3 |

### N#CC1CCC(S)C1

| ion formed | atom | proton affinity (kcal/mol) |
| --- | --- | --- |
| [NH+]#CC1CCC(S)C1 | N | 194.0 |
| N#CC1CCC([SH2+])C1 | S | 192.6 |

### NCC(N)C(=O)O

| ion formed | atom | proton affinity (kcal/mol) |
| --- | --- | --- |
| NC(C[NH3+])C(=O)O | N | 224.0 |
| NCC([NH3+])C(=O)O | N | 222.3 |

### C#CC=CC(=O)O

| ion formed | atom | proton affinity (kcal/mol) |
| --- | --- | --- |
| C#CC=CC(O)=[OH+] | O | 197.5 |

### CCC(=O)OO

| ion formed | atom | proton affinity (kcal/mol) |
| --- | --- | --- |
| CCC(=[OH+])OO | O | 186.9 |

### CCC(C)CCCN

| ion formed | atom | proton affinity (kcal/mol) |
| --- | --- | --- |
| CCC(C)CCC[NH3+] | N | 221.7 |